Calculated positions (Å), molecules relaxed and distorted. Atoms in the order of the SMILES, hydrogens last

**C=CO[C@@H](/C=C/C=O)[S@@](C)=O**

Relaxed:
atom x y z
C1 0.807 0.839 2.250
C2 -0.460 0.553 1.966
O3 -0.982 0.196 0.754
C4 -0.133 0.290 -0.359
C5 0.700 -0.918 -0.610
C6 0.674 -2.020 0.144
C7 1.520 -3.169 -0.206
O8 1.562 -4.193 0.437
S9 -1.232 0.524 -1.826
C10 -1.808 2.155 -1.354
O11 -0.296 0.705 -2.959
H12 1.053 1.113 3.263
H13 1.606 0.791 1.527
H14 -1.243 0.568 2.710
H15 0.484 1.193 -0.321
H16 1.331 -0.868 -1.492
H17 0.051 -2.104 1.025
H18 2.134 -3.042 -1.115
H19 -0.951 2.825 -1.296
H20 -2.487 2.482 -2.137
H21 -2.331 2.087 -0.403

0.277 eV higher:
atom x y z
C1 0.780 0.821 2.241
C2 -0.448 0.575 1.955
O3 -1.001 0.216 0.782
C4 -0.151 0.281 -0.307
C5 0.704 -0.918 -0.616
C6 0.683 -2.037 0.133
C7 1.542 -3.173 -0.230
O8 1.562 -4.186 0.420
S9 -1.253 0.503 -1.836
C10 -1.814 2.141 -1.340
O11 -0.256 0.721 -2.957
H12 1.063 1.113 3.273
H13 1.621 0.782 1.570
H14 -1.224 0.526 2.717
H15 0.473 1.165 -0.331
H16 1.306 -0.887 -1.527
H17 0.030 -2.073 0.994
H18 2.167 -3.047 -1.105
H19 -0.956 2.836 -1.279
H20 -2.489 2.485 -2.139
H21 -2.346 2.061 -0.378

**C#CC[C@@H]1O[C@@H]1C(C)(C)C**

0.968 eV higher:
atom x y z
C1 3.181 0.859 1.243
C2 2.255 1.417 0.711
C3 1.290 2.037 -0.094
C4 0.689 1.285 -1.178
O5 -0.689 1.384 -1.549
C6 -0.162 0.091 -1.210
C7 -0.789 -0.706 -0.085
C8 -1.058 0.081 1.192
C9 0.147 -1.875 0.217
C10 -2.120 -1.235 -0.626
H11 4.000 0.377 1.718
H12 0.292 2.163 0.734
H13 1.411 3.063 -0.268
H14 1.370 1.395 -2.017
H15 -0.016 -0.529 -2.093
H16 -0.135 0.333 1.712
H17 -1.617 0.993 0.982
H18 -1.656 -0.532 1.867
H19 1.106 -1.516 0.592
H20 0.330 -2.474 -0.676
H21 -0.297 -2.526 0.971
H22 -2.599 -1.879 0.112
H23 -1.970 -1.816 -1.536
H24 -2.796 -0.410 -0.856

Relaxed:
atom x y z
C1 3.181 0.859 1.243
C2 2.255 1.417 0.711
C3 1.124 2.058 0.045
C4 0.689 1.285 -1.178
O5 -0.689 1.384 -1.549
C6 -0.162 0.091 -1.210
C7 -0.789 -0.706 -0.085
C8 -1.058 0.081 1.192
C9 0.147 -1.875 0.217
C10 -2.120 -1.235 -0.626
H11 4.000 0.377 1.718
H12 0.292 2.163 0.734
H13 1.411 3.063 -0.268
H14 1.370 1.395 -2.017
H15 -0.016 -0.529 -2.093
H16 -0.135 0.333 1.712
H17 -1.617 0.993 0.982
H18 -1.656 -0.532 1.867
H19 1.106 -1.516 0.592
H20 0.330 -2.474 -0.676
H21 -0.297 -2.526 0.971
H22 -2.599 -1.879 0.112
H23 -1.970 -1.816 -1.536
H24 -2.796 -0.410 -0.856